## Conformers of O/N=C/[C@H](O)c1cccc(Sc2nnncc2C(F)F)c1, computed (gas phase, atoms numbered as in the SMILES, hydrogens last, ±0.004 eV)

conformer: shape | relative energy (eV)
1: H22-O1-N2-C3 -179°; N2-C3-C4-O5 -4°; C3-C4-O5-H25 7°; C3-C4-C6-C7 93°; C9-C10-S11-C12 -105°; hydrogen bond O5-H···N2 2.03 Å | 0.000
2: H22-O1-N2-C3 -179°; N2-C3-C4-O5 -3°; C3-C4-O5-H25 8°; C3-C4-C6-C7 89°; C9-C10-S11-C12 -114°; hydrogen bond O5-H···N2 2.03 Å | 0.009
3: H22-O1-N2-C3 -180°; N2-C3-C4-O5 -120°; C3-C4-O5-H25 61°; C3-C4-C6-C7 -64°; C9-C10-S11-C12 99° | 0.026
4: H22-O1-N2-C3 -180°; N2-C3-C4-O5 -3°; C3-C4-O5-H25 7°; C3-C4-C6-C7 101°; C9-C10-S11-C12 97°; hydrogen bond O5-H···N2 2.04 Å | 0.031
5: H22-O1-N2-C3 -179°; N2-C3-C4-O5 -3°; C3-C4-O5-H25 10°; C3-C4-C6-C7 -102°; C9-C10-S11-C12 88°; hydrogen bond O5-H···N2 2.04 Å | 0.081